Computed geometry (gas phase, Å, at the energy minimum):

Oc1nnn[nH]1, CH2N4O:

Rotational constants (GHz): 10.292, 3.948, 2.853

8
CH2N4O
O 1.428 0.914 -0.308
C 0.392 0.098 -0.151
N 0.244 -1.113 -0.615
N -0.988 -1.510 -0.174
N -1.557 -0.592 0.518
N -0.690 0.450 0.548
H 2.077 0.450 -0.846
H -0.907 1.303 1.029

Oc1nnno1, CHN3O2:

Rotational constants (GHz): 10.559, 4.038, 2.921

7
CHN3O2
O 0.096 -1.381 0.943
C 0.046 -0.323 0.166
N -0.488 0.832 0.433
N -0.256 1.548 -0.711
N 0.354 0.898 -1.581
O 0.592 -0.420 -1.021
H -0.344 -1.155 1.770

Oc1noc(Cl)n1, C2HClN2O2:

Rotational constants (GHz): 7.731, 1.427, 1.205

8
C2HClN2O2
O -0.432 -1.113 1.658
C -0.232 -0.382 0.569
N -1.199 0.104 -0.161
O -0.495 0.787 -1.177
C 0.790 0.601 -0.897
Cl 1.907 1.300 -1.942
N 1.041 -0.102 0.156
H -1.382 -1.195 1.793